Computed conformers (isolated molecules, atoms numbered as in the SMILES, hydrogens last, machine-learned potential, ±0.4 kJ/mol)

C[C@H]1CC[C@@H](CCCc2cccc3c2NCO3)C[C@@H](C(F)F)C1:

{"conformer": "1", "shape": "C4-C5-C6-C7 -166°; C5-C6-C7-C8 72°; C6-C7-C8-C9 -76°; C7-C8-C9-C10 -71°; C18-C19-C20-F21 -177°", "energy_above_the_lowest_kj_per_mol": 0.0}
{"conformer": "2", "shape": "C4-C5-C6-C7 -178°; C5-C6-C7-C8 56°; C6-C7-C8-C9 54°; C7-C8-C9-C10 60°; C18-C19-C20-F21 65°", "energy_above_the_lowest_kj_per_mol": 3.6}
{"conformer": "3", "shape": "C4-C5-C6-C7 -70°; C5-C6-C7-C8 -178°; C6-C7-C8-C9 -62°; C7-C8-C9-C10 -81°; C18-C19-C20-F21 65°", "energy_above_the_lowest_kj_per_mol": 4.0}
{"conformer": "4", "shape": "C4-C5-C6-C7 -59°; C5-C6-C7-C8 -176°; C6-C7-C8-C9 -65°; C7-C8-C9-C10 -81°; C18-C19-C20-F21 -59°", "energy_above_the_lowest_kj_per_mol": 5.6}
{"conformer": "5", "shape": "C4-C5-C6-C7 -165°; C5-C6-C7-C8 62°; C6-C7-C8-C9 56°; C7-C8-C9-C10 -102°; C18-C19-C20-F21 57°", "energy_above_the_lowest_kj_per_mol": 6.7}

C[C@H]1CC[C@H](CCO)[C@H](Cl)C1:

{"conformer": "1", "shape": "C4-C5-C6-C7 -177°; C5-C6-C7-O8 -54°; C6-C7-O8-H25 -176°; C1 on C2 equatorial; C6 on C5 equatorial; Cl10 on C9 axial", "energy_above_the_lowest_kj_per_mol": 0.0}
{"conformer": "2", "shape": "C4-C5-C6-C7 69°; C5-C6-C7-O8 59°; C6-C7-O8-H25 67°; C1 on C2 equatorial; C6 on C5 equatorial; Cl10 on C9 axial", "energy_above_the_lowest_kj_per_mol": 4.4}
{"conformer": "3", "shape": "C4-C5-C6-C7 179°; C5-C6-C7-O8 -172°; C6-C7-O8-H25 -63°; C1 on C2 equatorial; C6 on C5 equatorial; Cl10 on C9 axial", "energy_above_the_lowest_kj_per_mol": 5.4}
{"conformer": "4", "shape": "C4-C5-C6-C7 179°; C5-C6-C7-O8 -171°; C6-C7-O8-H25 -174°; C1 on C2 equatorial; C6 on C5 equatorial; Cl10 on C9 axial", "energy_above_the_lowest_kj_per_mol": 6.2}
{"conformer": "5", "shape": "C4-C5-C6-C7 154°; C5-C6-C7-O8 64°; C6-C7-O8-H25 177°; C1 on C2 equatorial; C6 on C5 equatorial; Cl10 on C9 axial", "energy_above_the_lowest_kj_per_mol": 7.8}

C[C@H]1CC[C@@H](CCO)[C@H](Cl)C1:

{"conformer": "1", "shape": "C4-C5-C6-C7 62°; C5-C6-C7-O8 64°; C6-C7-O8-H25 45°; C1 on C2 axial; C6 on C5 equatorial; Cl10 on C9 equatorial", "energy_above_the_lowest_kj_per_mol": 0.0}
{"conformer": "2", "shape": "C4-C5-C6-C7 -59°; C5-C6-C7-O8 -55°; C6-C7-O8-H25 -60°; C1 on C2 axial; C6 on C5 equatorial; Cl10 on C9 equatorial", "energy_above_the_lowest_kj_per_mol": 0.9}
{"conformer": "3", "shape": "C4-C5-C6-C7 -61°; C5-C6-C7-O8 -54°; C6-C7-O8-H25 -62°; C1 on C2 equatorial; C6 on C5 axial; Cl10 on C9 axial", "energy_above_the_lowest_kj_per_mol": 2.1}
{"conformer": "4", "shape": "C4-C5-C6-C7 -63°; C5-C6-C7-O8 -177°; C6-C7-O8-H25 57°; C1 on C2 axial; C6 on C5 equatorial; Cl10 on C9 equatorial", "energy_above_the_lowest_kj_per_mol": 3.4}
{"conformer": "5", "shape": "C4-C5-C6-C7 -64°; C5-C6-C7-O8 -172°; C6-C7-O8-H25 -63°; C1 on C2 equatorial; C6 on C5 axial; Cl10 on C9 axial", "energy_above_the_lowest_kj_per_mol": 3.8}

C[C@H]1CC[C@H](CCO)[C@H](N[C@H]2OCC[C@H]2S(N)(=O)=O)C1:

{"conformer": "1", "shape": "C4-C5-C6-C7 176°; C5-C6-C7-O8 73°; C6-C7-O8-H34 66°; C5-C9-N10-C11 143°; C9-N10-C11-O12 85°; C1 on C2 equatorial; C6 on C5 equatorial; N10 on C9 axial; hydrogen bond O8-H···O19 2.01 Å; hydrogen bond N10-H···O18 2.17 Å", "energy_above_the_lowest_kj_per_mol": 0.0}
{"conformer": "2", "shape": "C4-C5-C6-C7 179°; C5-C6-C7-O8 77°; C6-C7-O8-H34 171°; C5-C9-N10-C11 154°; C9-N10-C11-O12 84°; C1 on C2 equatorial; C6 on C5 equatorial; N10 on C9 axial; hydrogen bond N10-H···O18 2.15 Å; hydrogen bond N17-H···N10 2.21 Å", "energy_above_the_lowest_kj_per_mol": 4.0}
{"conformer": "3", "shape": "C4-C5-C6-C7 63°; C5-C6-C7-O8 57°; C6-C7-O8-H34 63°; C5-C9-N10-C11 102°; C9-N10-C11-O12 80°; C1 on C2 equatorial; C6 on C5 equatorial; N10 on C9 axial; hydrogen bond N10-H···O18 2.14 Å", "energy_above_the_lowest_kj_per_mol": 16.5}
{"conformer": "4", "shape": "C4-C5-C6-C7 66°; C5-C6-C7-O8 176°; C6-C7-O8-H34 -56°; C5-C9-N10-C11 96°; C9-N10-C11-O12 79°; C1 on C2 equatorial; C6 on C5 equatorial; N10 on C9 axial; hydrogen bond N10-H···O18 2.14 Å", "energy_above_the_lowest_kj_per_mol": 20.7}

C[C@H]1CC[C@H](CCO)[C@@H](N[C@H]2OCC[C@H]2S(N)(=O)=O)C1:

{"conformer": "1", "shape": "C4-C5-C6-C7 54°; C5-C6-C7-O8 -84°; C6-C7-O8-H34 -177°; C5-C9-N10-C11 63°; C9-N10-C11-O12 71°; C1 on C2 equatorial; C6 on C5 equatorial; N10 on C9 equatorial; hydrogen bond N10-H···O19 2.26 Å; hydrogen bond N17-H···N10 2.17 Å", "energy_above_the_lowest_kj_per_mol": 0.0}
{"conformer": "2", "shape": "C4-C5-C6-C7 -80°; C5-C6-C7-O8 62°; C6-C7-O8-H34 62°; C5-C9-N10-C11 -165°; C9-N10-C11-O12 71°; C1 on C2 equatorial; C6 on C5 equatorial; N10 on C9 equatorial; hydrogen bond N10-H···O19 2.19 Å", "energy_above_the_lowest_kj_per_mol": 0.6}
{"conformer": "3", "shape": "C4-C5-C6-C7 160°; C5-C6-C7-O8 84°; C6-C7-O8-H34 -41°; C5-C9-N10-C11 63°; C9-N10-C11-O12 67°; C1 on C2 equatorial; C6 on C5 equatorial; N10 on C9 equatorial; hydrogen bond O8-H···N10 1.88 Å; hydrogen bond N10-H···O19 2.06 Å", "energy_above_the_lowest_kj_per_mol": 0.8}
{"conformer": "4", "shape": "C4-C5-C6-C7 77°; C5-C6-C7-O8 -177°; C6-C7-O8-H34 -52°; C5-C9-N10-C11 -143°; C9-N10-C11-O12 75°; C1 on C2 equatorial; C6 on C5 equatorial; N10 on C9 equatorial; hydrogen bond N10-H···O18 2.15 Å", "energy_above_the_lowest_kj_per_mol": 1.1}
{"conformer": "5", "shape": "C4-C5-C6-C7 -68°; C5-C6-C7-O8 -146°; C6-C7-O8-H34 -168°; C5-C9-N10-C11 80°; C9-N10-C11-O12 75°; C1 on C2 equatorial; C6 on C5 equatorial; N10 on C9 equatorial; hydrogen bond N17-H···O8 2.06 Å", "energy_above_the_lowest_kj_per_mol": 2.1}

C[C@H]1CC[C@H](CCO)[C@@H](N[C@H]2OCC[C@@H]2S(N)(=O)=O)C1:

{"conformer": "1", "shape": "C4-C5-C6-C7 98°; C5-C6-C7-O8 169°; C6-C7-O8-H34 59°; C5-C9-N10-C11 57°; C9-N10-C11-O12 70°; C1 on C2 equatorial; C6 on C5 equatorial; N10 on C9 equatorial; hydrogen bond N17-H···O8 2.01 Å", "energy_above_the_lowest_kj_per_mol": 0.0}
{"conformer": "2", "shape": "C4-C5-C6-C7 152°; C5-C6-C7-O8 77°; C6-C7-O8-H34 -31°; C5-C9-N10-C11 89°; C9-N10-C11-O12 155°; C1 on C2 equatorial; C6 on C5 equatorial; N10 on C9 equatorial; hydrogen bond O8-H···N10 1.81 Å", "energy_above_the_lowest_kj_per_mol": 4.4}
{"conformer": "3", "shape": "C4-C5-C6-C7 -172°; C5-C6-C7-O8 -53°; C6-C7-O8-H34 70°; C5-C9-N10-C11 -159°; C9-N10-C11-O12 71°; hydrogen bond O8-H···N10 1.97 Å", "energy_above_the_lowest_kj_per_mol": 8.8}
{"conformer": "4", "shape": "C4-C5-C6-C7 58°; C5-C6-C7-O8 58°; C6-C7-O8-H34 179°; C5-C9-N10-C11 -154°; C9-N10-C11-O12 63°; C1 on C2 equatorial; C6 on C5 equatorial; N10 on C9 equatorial", "energy_above_the_lowest_kj_per_mol": 11.5}
{"conformer": "5", "shape": "C4-C5-C6-C7 174°; C5-C6-C7-O8 -41°; C6-C7-O8-H34 78°; C5-C9-N10-C11 -124°; C9-N10-C11-O12 173°; C1 on C2 equatorial; C6 on C5 equatorial; N10 on C9 equatorial; hydrogen bond O8-H···N10 2.13 Å", "energy_above_the_lowest_kj_per_mol": 15.4}